Bonds broken and formed, calculated (isolated molecules, 298.15 K, bond dissociation enthalpies in kcal/mol, from a machine-learned potential, ±0.5 kcal/mol)

CC(S)CN + bromine, BrBr → NCBr + CC(S)Br; broken C-C in CC(S)CN 77.4, Br-Br in bromine, BrBr 46.0; formed C-Br in NCBr 68.1, C-Br in CC(S)Br 63.3; ΔH 123.4 - 131.4 = -8.0 kcal/mol

OC1CCOC1 + chlorine, ClCl → OC1COC(Cl)C1 + hydrogen chloride, Cl; broken C-H in OC1CCOC1 93.4, Cl-Cl in chlorine, ClCl 57.8; formed C-Cl in OC1COC(Cl)C1 83.5, H-Cl in hydrogen chloride, Cl 103.0; ΔH 151.2 - 186.5 = -35.3 kcal/mol

C#CN1CCC(C#N)C1 + hydrogen, [H][H] → acetylene, C#C + N#CC1CCNC1; broken C-N in C#CN1CCC(C#N)C1 111.0, H-H in hydrogen, [H][H] 104.1; formed C-H in acetylene, C#C 133.2, N-H in N#CC1CCNC1 92.3; ΔH 215.1 - 225.5 = -10.4 kcal/mol

CN(C)CC(=O)CC#N + hydrogen, [H][H] → trimethylamine, CN(C)C + N#CCC=O; broken C-C in CN(C)CC(=O)CC#N 78.4, H-H in hydrogen, [H][H] 104.1; formed C-H in trimethylamine, CN(C)C 92.4, C-H in N#CCC=O 90.8; ΔH 182.5 - 183.2 = -0.7 kcal/mol